Calculated positions (Å), a relaxed molecule. Atoms in the order of the SMILES, hydrogens last

**O=CC[C@@H](CC1CC1)OC(F)(F)F**

Double bond: O1=C2

Positions:
O1 2.838 -0.362 1.657
C2 1.954 -0.429 2.477
C3 0.515 -0.094 2.202
C4 0.247 0.271 0.755
C5 0.254 -0.930 -0.172
C6 0.191 -0.562 -1.628
C7 -0.347 -1.561 -2.612
C8 -1.137 -0.323 -2.286
O9 -1.077 0.861 0.685
C10 -1.113 2.184 0.533
F11 -0.471 2.836 1.519
F12 -0.555 2.595 -0.610
F13 -2.377 2.574 0.540
H14 2.176 -0.738 3.514
H15 -0.107 -0.939 2.512
H16 0.248 0.737 2.859
H17 0.981 1.002 0.417
H18 -0.596 -1.567 0.090
H19 1.165 -1.497 0.029
H20 1.012 0.050 -1.975
H21 0.124 -1.625 -3.581
H22 -0.704 -2.501 -2.218
H23 -2.018 -0.435 -1.673
H24 -1.199 0.452 -3.034